Geometry and vibrations, calculated (gas phase, Å, at the energy minimum)

CCc1ccc2ccc(C(N)=O)cc2n1, C12H12N2O

Vibrational wavenumbers, cm⁻¹: 25, 48, 82, 95, 148, 199, 218, 231, 300, 322, 351, 352, 406, 426, 470, 484, 492, 538, 586, 610, 634, 684, 697, 748, 765, 785, 801, 804, 829, 870, 922, 950, 965, 989, 997, 999, 1081, 1090, 1100, 1120, 1153, 1158, 1218, 1240, 1278, 1280, 1328, 1362, 1370, 1392, 1411, 1417, 1455, 1487, 1491, 1506, 1515, 1551, 1604, 1627, 1651, 1669, 1755, 3040, 3052, 3104, 3122, 3128, 3177, 3180, 3195, 3196, 3217, 3603, 3737
Zero-point energy: 137.1 kcal/mol
Entropy at 298.15 K (vibrations below 60 cm^-1 counted as 60): 474.2 J/(mol K)
Rotational constants (GHz): 1.413, 0.321, 0.270

27
C12H12N2O
H 1.74 1.43 0.11
H 1.77 -4.72 -1.11
C 0.92 -3.30 0.29
C -2.09 -1.02 0.20
H 0.42 -4.07 0.88
N 1.95 4.02 0.39
C 0.08 -2.06 0.28
C -1.33 -2.15 0.26
H -1.96 3.60 -0.03
H 2.37 4.93 0.46
C -1.44 0.24 0.15
H 2.33 3.29 0.96
C 0.66 1.47 0.12
C 1.17 -3.82 -1.13
H -1.80 -3.13 0.30
N 0.72 -0.91 0.23
C 0.65 3.99 0.01
H 1.87 -3.07 0.77
H -3.17 -1.06 0.19
C -0.03 2.66 0.06
C -0.03 0.24 0.17
H 1.68 -3.06 -1.72
C -1.45 2.65 0.03
C -2.13 1.47 0.08
H -3.21 1.46 0.06
O 0.06 4.99 -0.38
H 0.22 -4.05 -1.62

CCc1ccc2ccc(C(N)=O)nc2c1, C12H12N2O

Vibrational wavenumbers, cm⁻¹: 42, 52, 91, 96, 147, 195, 216, 245, 279, 297, 324, 351, 403, 420, 464, 491, 516, 566, 589, 636, 644, 674, 687, 747, 767, 788, 798, 804, 835, 880, 908, 948, 969, 981, 997, 1006, 1082, 1096, 1099, 1124, 1163, 1179, 1205, 1223, 1271, 1289, 1325, 1355, 1375, 1400, 1414, 1420, 1467, 1487, 1495, 1505, 1514, 1549, 1597, 1610, 1642, 1675, 1763, 3039, 3042, 3087, 3119, 3121, 3170, 3182, 3185, 3188, 3230, 3599, 3748
Zero-point energy: 137.1 kcal/mol
Entropy at 298.15 K (vibrations below 60 cm^-1 counted as 60): 474.0 J/(mol K)
Rotational constants (GHz): 1.465, 0.320, 0.269

27
C12H12N2O
H -1.19 2.74 2.00
H 1.61 -0.21 -3.62
H -1.40 -0.73 -3.74
C -0.68 1.16 0.61
H 0.43 -1.73 -0.81
C 0.95 -0.89 3.94
C -0.20 1.11 2.96
H -1.67 2.74 -0.47
H -0.21 1.51 3.96
C 0.37 -0.16 2.75
C -0.09 -0.12 0.50
C -0.03 -0.75 -0.76
C -0.44 -0.80 -3.23
H 1.87 -2.64 4.39
C 0.64 -0.14 -4.10
H 0.70 -0.62 -5.07
O 0.90 -0.40 5.06
C -1.21 1.77 -0.55
C -0.73 1.77 1.89
N 1.49 -2.08 3.65
C -1.14 1.13 -1.76
H 0.42 0.92 -4.25
H -0.21 -1.86 -3.11
H 1.46 -2.41 2.70
N 0.44 -0.76 1.58
C -0.54 -0.15 -1.88
H -1.54 1.60 -2.65

CCc1ccc2ccc(C)nc2c1, C12H13N

Vibrational wavenumbers, cm⁻¹: 41, 60, 89, 121, 187, 198, 251, 284, 336, 343, 418, 446, 462, 480, 498, 603, 635, 674, 694, 771, 787, 793, 797, 805, 856, 914, 942, 962, 976, 992, 994, 1028, 1060, 1084, 1096, 1141, 1162, 1196, 1226, 1248, 1273, 1295, 1335, 1356, 1380, 1409, 1412, 1416, 1454, 1486, 1494, 1494, 1497, 1504, 1514, 1553, 1608, 1654, 1674, 3038, 3040, 3041, 3086, 3105, 3118, 3121, 3156, 3166, 3174, 3183, 3186, 3195
Zero-point energy: 137.3 kcal/mol
Entropy at 298.15 K (vibrations below 60 cm^-1 counted as 60): 444.7 J/(mol K)
Rotational constants (GHz): 1.965, 0.469, 0.393

26
C12H13N
C -1.71 0.57 0.36
H -1.30 -0.21 -1.59
H 2.94 0.62 1.83
H -3.69 -0.46 2.01
H 4.28 -0.25 -0.07
C 1.07 0.41 0.77
C -3.21 0.63 0.19
H -1.78 1.34 2.38
C -3.91 -0.50 0.94
H 2.71 -1.30 -3.33
C -1.13 0.97 1.59
C 0.50 0.01 -0.46
H -3.57 1.59 0.56
C 3.36 -1.07 -2.49
H -3.58 -1.47 0.57
C 0.22 0.90 1.79
H 4.11 -0.34 -2.80
N 1.25 -0.47 -1.50
C -0.90 0.10 -0.64
C 2.55 -0.55 -1.34
H -3.45 0.57 -0.87
C 2.47 0.31 0.90
C 3.21 -0.16 -0.14
H 3.89 -1.98 -2.20
H -4.99 -0.44 0.82
H 0.66 1.21 2.73

CCc1ccc2ccc(C3CC3)cc2n1, C14H15N

Vibrational wavenumbers, cm⁻¹: 24, 49, 90, 107, 147, 196, 216, 217, 270, 334, 350, 366, 433, 448, 485, 487, 539, 631, 639, 677, 700, 739, 783, 793, 799, 803, 814, 832, 856, 894, 903, 938, 960, 972, 974, 989, 999, 1050, 1056, 1074, 1083, 1096, 1133, 1138, 1168, 1189, 1206, 1229, 1239, 1244, 1277, 1295, 1333, 1366, 1377, 1381, 1409, 1423, 1471, 1477, 1488, 1490, 1505, 1515, 1519, 1554, 1605, 1650, 1674, 3038, 3050, 3103, 3120, 3126, 3146, 3149, 3169, 3174, 3174, 3187, 3188, 3194, 3232, 3245
Zero-point energy: 159.3 kcal/mol
Entropy at 298.15 K (vibrations below 60 cm^-1 counted as 60): 470.2 J/(mol K)
Rotational constants (GHz): 1.641, 0.300, 0.265

30
C14H15N
H 2.90 -1.74 -0.80
C -3.16 0.06 -1.35
H -5.12 -1.00 -1.22
C -1.05 -1.26 -1.78
H -3.56 0.88 -0.78
C 0.27 -1.52 -1.53
C -4.12 -1.07 -1.64
N 0.95 1.09 1.01
C 0.33 0.30 0.09
C 2.87 1.73 2.32
C 2.97 -0.15 0.63
H -3.71 -2.07 -1.67
H 1.71 0.92 3.96
H -1.58 -1.87 -2.50
C 1.00 -0.75 -0.59
C 2.36 -0.96 -0.29
H -4.48 0.60 -3.06
H -3.07 -0.48 -3.51
C 2.76 1.08 3.70
C -1.04 0.54 -0.18
H -1.52 1.34 0.36
H 0.78 -2.31 -2.06
C -3.74 -0.12 -2.74
H 2.37 2.69 2.33
H 3.92 1.89 2.07
H 4.01 -0.28 0.88
C 2.22 0.87 1.27
C -1.73 -0.22 -1.09
H 3.26 0.11 3.71
H 3.22 1.71 4.46

CCc1ccc2ccc(C3CC3)nc2c1, C14H15N

Vibrational wavenumbers, cm⁻¹: 37, 51, 84, 106, 132, 192, 210, 220, 284, 334, 361, 369, 437, 442, 475, 491, 524, 633, 644, 678, 702, 754, 787, 796, 799, 802, 809, 836, 854, 911, 911, 924, 957, 971, 974, 989, 996, 1056, 1080, 1089, 1094, 1107, 1129, 1146, 1161, 1192, 1203, 1213, 1226, 1236, 1271, 1287, 1327, 1355, 1376, 1412, 1416, 1425, 1458, 1462, 1490, 1496, 1503, 1504, 1514, 1553, 1604, 1649, 1674, 3037, 3041, 3085, 3117, 3120, 3147, 3149, 3166, 3176, 3180, 3183, 3185, 3197, 3240, 3252
Zero-point energy: 159.3 kcal/mol
Entropy at 298.15 K (vibrations below 60 cm^-1 counted as 60): 471.7 J/(mol K)
Rotational constants (GHz): 1.242, 0.345, 0.283

30
C14H15N
H 4.09 0.64 -3.06
C 3.11 0.35 -2.73
H 1.68 -2.17 2.38
H -0.57 -1.44 3.26
C -1.23 0.40 -0.09
C 1.46 -1.64 1.45
C 0.23 -0.97 1.31
C -3.37 2.58 1.43
H -3.65 1.36 -0.33
H -4.31 3.13 1.32
C 2.49 -0.88 -3.30
C -1.93 -0.24 2.12
H -1.38 0.90 -1.04
H -2.57 3.18 1.00
C -0.01 -0.30 0.08
C -2.18 0.43 0.90
C 2.04 -0.93 -0.77
C 2.36 -1.63 0.42
H 3.31 -2.13 0.50
C -3.45 1.22 0.73
N 0.90 -0.29 -0.93
H -4.28 0.65 1.14
C 3.01 -0.90 -1.88
H 3.05 -1.44 -4.04
H 3.93 -1.44 -1.70
H -2.68 -0.21 2.90
H 2.44 1.15 -2.45
H 1.42 -0.89 -3.40
H -3.17 2.46 2.49
C -0.76 -0.92 2.32

CCc1ccc2ccc(C=O)nc2c1, C12H11NO

Vibrational wavenumbers, cm⁻¹: 42, 72, 97, 155, 161, 199, 217, 288, 296, 341, 381, 414, 433, 478, 500, 601, 619, 634, 679, 727, 775, 789, 799, 806, 814, 868, 914, 952, 969, 982, 997, 1002, 1021, 1083, 1096, 1131, 1163, 1195, 1221, 1257, 1273, 1300, 1332, 1355, 1367, 1389, 1414, 1418, 1472, 1482, 1495, 1505, 1514, 1548, 1609, 1639, 1674, 1759, 2982, 3039, 3042, 3088, 3119, 3123, 3169, 3182, 3187, 3189, 3219
Zero-point energy: 125.9 kcal/mol
Entropy at 298.15 K (vibrations below 60 cm^-1 counted as 60): 449.1 J/(mol K)
Rotational constants (GHz): 1.891, 0.360, 0.311

25
C12H11NO
C 2.90 -0.93 -0.61
H -3.47 2.48 2.48
C 4.32 -1.09 -0.21
C -1.11 -0.40 -1.52
C 2.50 -1.17 -1.95
N 2.08 -0.55 0.35
O 5.20 -1.42 -0.97
C -1.45 0.22 0.81
H -3.30 0.08 1.85
C -1.94 0.00 -0.51
H -2.99 0.14 -0.70
C 0.77 -0.37 0.04
H 0.83 -1.18 -3.28
H 0.30 0.19 2.05
H -3.23 2.34 0.74
C -2.77 2.16 1.71
H -1.49 -0.57 -2.51
C 1.18 -1.00 -2.27
C -2.40 0.69 1.88
H -1.88 2.79 1.77
H 4.51 -0.89 0.86
C 0.27 -0.59 -1.27
H -1.94 0.53 2.86
C -0.12 0.03 1.06
H 3.25 -1.49 -2.66